# Proton affinities of Cc1nc(CN)n[nH]1 (calculated, isolated molecules, 298.15 K, ±1.9 kJ/mol)

| ion formed | atom | proton affinity (kJ/mol) |
| --- | --- | --- |
| Cc1[nH]nc(CN)[nH+]1 | N | 954.0 |
| Cc1nc(CN)[nH+][nH]1 | N | 917.0 |